**Conformers (calculated, isolated molecules, atoms numbered as in the SMILES, hydrogens last, ±0.004 eV)**

CC(C)(C)[C@@H]1C[C@@H]2C[C@@H](O)C[C@@H](Sc3ccn[nH]3)[C@@H]2S1:

conformer	shape	energy above the lowest (eV)
1	C1-C2-C5-C6 55°; C8-C9-O10-H37 179°; C11-C12-S13-C14 -124°; C12-S13-C14-C15 109°; C6 on C7 axial; O10 on C9 equatorial; S13 on C12 equatorial; S20 on C19 equatorial	0.000
2	C1-C2-C5-C6 180°; C8-C9-O10-H37 -59°; C11-C12-S13-C14 -126°; C12-S13-C14-C15 102°; C6 on C7 axial; O10 on C9 equatorial; S13 on C12 equatorial; S20 on C19 equatorial	0.012
3	C1-C2-C5-C6 -179°; C8-C9-O10-H37 180°; C11-C12-S13-C14 75°; C12-S13-C14-C15 -86°; C6 on C7 axial; O10 on C9 equatorial; S13 on C12 equatorial; S20 on C19 equatorial	0.017
4	C1-C2-C5-C6 -60°; C8-C9-O10-H37 -58°; C11-C12-S13-C14 73°; C12-S13-C14-C15 -85°; C6 on C7 axial; O10 on C9 equatorial; S13 on C12 equatorial; S20 on C19 equatorial	0.027
5	C1-C2-C5-C6 -178°; C8-C9-O10-H37 -178°; C11-C12-S13-C14 64°; C12-S13-C14-C15 89°; C6 on C7 axial; O10 on C9 equatorial; S13 on C12 equatorial; S20 on C19 equatorial	0.040

CC(C)(C)[C@@H]1C[C@@H]2C[C@@H](O)C[C@H](Sc3ccn[nH]3)[C@H]2S1:

conformer	shape	energy above the lowest (eV)
1	C1-C2-C5-C6 -177°; C8-C9-O10-H37 -176°; C11-C12-S13-C14 -72°; C12-S13-C14-C15 97°; C6 on C7 equatorial; O10 on C9 axial; S13 on C12 equatorial; S20 on C19 equatorial	0.000
2	C1-C2-C5-C6 -59°; C8-C9-O10-H37 61°; C11-C12-S13-C14 -72°; C12-S13-C14-C15 96°; C6 on C7 equatorial; O10 on C9 axial; S13 on C12 equatorial; S20 on C19 equatorial	0.064
3	C1-C2-C5-C6 -58°; C8-C9-O10-H37 61°; C11-C12-S13-C14 -73°; C12-S13-C14-C15 96°; C6 on C7 equatorial; O10 on C9 axial; S13 on C12 equatorial; S20 on C19 equatorial	0.064
4	C1-C2-C5-C6 -60°; C8-C9-O10-H37 180°; C11-C12-S13-C14 70°; C12-S13-C14-C15 -95°; C6 on C7 equatorial; O10 on C9 axial; S13 on C12 equatorial; S20 on C19 equatorial	0.145
5	C1-C2-C5-C6 -60°; C8-C9-O10-H37 -180°; C11-C12-S13-C14 62°; C12-S13-C14-C15 79°; C6 on C7 equatorial; O10 on C9 axial; S13 on C12 equatorial; S20 on C19 equatorial	0.153

CC(C)(C)[C@@H]1C[C@@H]2C[C@H](O)CO[C@]2(S(C)(=O)=O)C[C@H]1C(C)(C)C:

conformer	shape	energy above the lowest (eV)
1	C1-C2-C5-C6 -167°; C8-C9-O10-H40 52°; O12-C13-S14-C15 -48°; C18-C19-C20-C21 -161°	0.000
2	C1-C2-C5-C6 -167°; C8-C9-O10-H40 176°; O12-C13-S14-C15 -48°; C18-C19-C20-C21 79°	0.007
3	C1-C2-C5-C6 -42°; C8-C9-O10-H40 85°; O12-C13-S14-C15 -54°; C18-C19-C20-C21 -50°	0.255
4	C1-C2-C5-C6 -48°; C8-C9-O10-H40 -88°; O12-C13-S14-C15 -49°; C18-C19-C20-C21 -49°; C2 on C5 equatorial; C8 on C7 equatorial; O12 on C13 axial; S14 on C13 equatorial; C20 on C19 equatorial; C6 on C7 axial; O10 on C9 axial; S14 on C13 axial; C18 on C13 equatorial	0.266